Geometry, calculated (gas phase, Å, at the energy minimum)

14
C4H6O4
H 3.235 1.666 -0.142
H 0.609 0.415 1.776
C -0.734 -0.836 0.783
H -0.965 -1.412 1.666
O -2.226 -2.280 -0.288
H -0.312 1.591 -0.727
O 1.422 2.080 0.116
O 2.630 1.409 0.563
H -2.628 -2.455 -1.148
H 0.991 0.475 -1.121
C -1.414 -1.217 -0.463
C 0.542 1.055 -0.314
O -1.286 -0.669 -1.533
C 0.135 0.179 0.831
SMILES: O=C(O)/C=C\COO

20
C8H10O2
H 0.948 4.512 -2.846
C -0.728 -1.987 0.412
H 2.239 -1.032 -0.264
C -0.469 1.827 -0.677
C 1.120 0.468 0.760
H -0.671 -4.038 0.999
C 0.073 2.881 -1.536
C 1.203 -0.740 -0.114
H -1.149 -2.920 2.268
C 0.415 1.574 0.513
C 0.541 3.750 -2.229
C -1.253 -3.144 1.208
H -0.629 0.917 -1.249
H 0.474 2.386 1.228
H 0.728 -0.591 -1.080
H -2.298 -3.302 0.968
O 0.607 -1.882 0.539
O -1.398 -1.238 -0.254
H -1.453 2.138 -0.320
H 1.699 0.420 1.674
SMILES: C#CC/C=C\COC(C)=O

39
C11H16N8O4
H 4.753 0.134 -0.442
C 4.414 -0.879 -0.263
C 0.879 -1.775 0.294
N 1.217 0.801 2.782
H 4.860 -1.287 0.640
C 2.385 -1.962 0.089
H -3.305 -0.175 -2.749
H 1.007 0.728 -0.929
H -1.416 1.137 -3.299
H 0.098 1.793 0.134
H -0.296 3.227 -1.653
C 0.059 1.244 -0.807
C -1.143 0.295 -0.804
C 1.327 -0.402 2.240
N 0.476 -0.846 1.235
H 4.645 -1.523 -1.107
N -3.681 -0.690 -0.759
C -2.224 1.158 -1.454
N -1.557 1.819 -2.562
H -2.496 1.935 -0.730
C -3.134 -0.348 0.524
H 2.406 1.506 4.294
H -3.337 -1.131 1.247
C -0.244 2.196 -2.000
N 2.332 -1.133 2.762
N -1.656 -0.177 0.475
O -1.394 -1.000 2.577
H -3.313 -1.583 -1.054
H 0.516 2.147 -2.776
H -3.592 0.575 0.878
O 2.904 -3.036 0.023
N 2.205 0.751 3.660
N 2.894 -0.370 3.665
C -3.451 0.331 -1.794
C -0.951 -0.687 1.495
O 2.990 -0.783 -0.091
H -0.949 -0.560 -1.461
O 0.103 -2.400 -0.387
H -4.331 0.968 -1.892
SMILES: COC(=O)C(=O)N(C(=O)N1CNC[C@@H]2NCC[C@H]21)c1nn[nH]n1